Electron affinities of radicals, computed (isolated molecules, 298.15 K, ±0.6 kcal/mol):

radical	anion	electron affinity (kcal/mol)
CC(=O)c1cccc(C=CCC[NH])c1	CC(=O)c1cccc(C=CCC[NH-])c1	27.4
[CH2]C(=O)c1cccc(C=CCc2ccccc2)c1	[CH2-]C(=O)c1cccc(C=CCc2ccccc2)c1	49.2
[CH2]C(=O)c1cccc(C=CCCN)c1	[CH2-]C(=O)c1cccc(C=CCCN)c1	49.7
[CH2]C(=O)c1cccc(C=CCF)c1	[CH2-]C(=O)c1cccc(C=CCF)c1	51.5
[CH2]C(=O)c1cccc(C=CC[N+](=O)[O-])c1	[CH2-]C(=O)c1cccc(C=CC[N+](=O)[O-])c1	54.1